Proton affinities of SC1CCCC(C2CC2)C1 (calculated, gas phase, 298.15 K, ±2 kJ/mol)

| ion formed | atom | proton affinity (kJ/mol) |
| --- | --- | --- |
| [SH2+]C1CCCC(C2CC2)C1 | S | 821 |